**Bond dissociation enthalpy by substituent, calculated (gas phase, 298.15 K, from a machine-learned potential, ±0.5 kcal/mol)**

substituent: molecule; product; bond dissociation enthalpy (kcal/mol)
- 2-oxopropyl: CC(=O)Cc1cccc(Br)c1; CC(=O)Cc1[c]c(Br)ccc1 + [H]; 113.9
- 2-hydroxyethyl: OCCc1cccc(Br)c1; OCCc1[c]c(Br)ccc1 + [H]; 113.9
- cyclopropyl: Brc1cccc(C2CC2)c1; Brc1[c]c(C2CC2)ccc1 + [H]; 113.4
- trimethylsilyl: C[Si](C)(C)c1cccc(Br)c1; C[Si](C)(C)c1[c]c(Br)ccc1 + [H]; 111.9
- 4-cyanophenyl: N#Cc1ccc(-c2cccc(Br)c2)cc1; N#Cc1ccc(-c2[c]c(Br)ccc2)cc1 + [H]; 113.9

- carboxy: N#CCC(O)CC(=O)O; N#CC[C](O)CC(=O)O + [H]; 94.7
- cyano: N#CCC(O)CC#N; N#CC[C](O)CC#N + [H]; 96.3
- methoxycarbonyl: COC(=O)CC(O)CC#N; COC(=O)C[C](O)CC#N + [H]; 93.9
- hydroxy: N#CCC(O)CO; N#CC[C](O)CO + [H]; 95.7
- methylperoxy: COOCC(O)CC#N; COOC[C](O)CC#N + [H]; 95.4